## Computed conformers (isolated molecules, atoms numbered as in the SMILES, hydrogens last, from a machine-learned potential, ±0.1 kcal/mol)

### O=C(CCc1ccccc1)C[N+](=O)[O-]

| conformer | shape | ΔE (kcal/mol) |
| --- | --- | --- |
| 1 | O1-C2-C3-C4 -73°; C2-C3-C4-C5 -62°; C3-C4-C5-C6 -83°; O1-C2-C11-N12 3°; C2-C11-N12-O13 -92° | 0.00 |
| 2 | O1-C2-C3-C4 -71°; C2-C3-C4-C5 -57°; C3-C4-C5-C6 102°; O1-C2-C11-N12 -144°; C2-C11-N12-O13 -122° | 0.19 |
| 3 | O1-C2-C3-C4 17°; C2-C3-C4-C5 72°; C3-C4-C5-C6 76°; O1-C2-C11-N12 158°; C2-C11-N12-O13 -73° | 0.29 |

### O=C(CCc1ccccc1)Cc1ccccc1

| conformer | shape | ΔE (kcal/mol) |
| --- | --- | --- |
| 1 | O1-C2-C3-C4 33°; C2-C3-C4-C5 67°; C3-C4-C5-C6 -102°; O1-C2-C11-C12 -110°; C2-C11-C12-C13 63° | 0.00 |
| 2 | O1-C2-C3-C4 -75°; C2-C3-C4-C5 -63°; C3-C4-C5-C6 -75°; O1-C2-C11-C12 -123°; C2-C11-C12-C13 68° | 1.53 |
| 3 | O1-C2-C3-C4 -73°; C2-C3-C4-C5 -61°; C3-C4-C5-C6 -77°; O1-C2-C11-C12 -119°; C2-C11-C12-C13 -115° | 1.56 |
| 4 | O1-C2-C3-C4 -70°; C2-C3-C4-C5 -60°; C3-C4-C5-C6 -79°; O1-C2-C11-C12 8°; C2-C11-C12-C13 -72° | 1.87 |
| 5 | O1-C2-C3-C4 -40°; C2-C3-C4-C5 -67°; C3-C4-C5-C6 -79°; O1-C2-C11-C12 -123°; C2-C11-C12-C13 -108° | 1.95 |

### O=C(CCl)COO

| conformer | shape | ΔE (kcal/mol) |
| --- | --- | --- |
| 1 | O1-C2-C3-Cl4 -159°; O1-C2-C5-O6 2°; C2-C5-O6-O7 -67°; C5-O6-O7-H12 88°; hydrogen bond O7-H···O1 2.17 Å | 0.00 |
| 2 | O1-C2-C3-Cl4 -114°; O1-C2-C5-O6 -150°; C2-C5-O6-O7 61°; C5-O6-O7-H12 111° | 0.99 |
| 3 | O1-C2-C3-Cl4 5°; O1-C2-C5-O6 -4°; C2-C5-O6-O7 68°; C5-O6-O7-H12 -86°; hydrogen bond O7-H···O1 2.15 Å | 1.46 |
| 4 | O1-C2-C3-Cl4 -4°; O1-C2-C5-O6 -164°; C2-C5-O6-O7 67°; C5-O6-O7-H12 113° | 1.61 |

12
O=C(CCl)COO conformer 1, 0.00 kcal/mol
O 0.359 -1.583 0.009
C -0.197 -0.510 0.044
C -1.441 -0.363 0.898
Cl -2.481 1.001 0.431
C 0.350 0.704 -0.677
O 1.520 0.414 -1.388
O 2.535 0.103 -0.406
H -2.017 -1.279 0.837
H -1.131 -0.201 1.929
H -0.371 1.046 -1.420
H 0.503 1.514 0.043
H 2.372 -0.846 -0.302

12
O=C(CCl)COO conformer 2, 0.99 kcal/mol
O -0.985 1.036 -1.571
C -0.481 0.615 -0.559
C -1.270 0.469 0.723
Cl -0.603 1.604 1.928
C 0.991 0.240 -0.521
O 1.266 -0.788 0.404
O 0.490 -1.931 -0.049
H -1.178 -0.531 1.132
H -2.304 0.735 0.540
H 1.309 -0.022 -1.529
H 1.568 1.093 -0.159
H 1.197 -2.519 -0.339

12
O=C(CCl)COO conformer 3, 1.46 kcal/mol
O -0.355 1.523 -0.240
C -0.130 0.439 0.234
C 0.402 0.227 1.638
Cl 0.512 1.718 2.563
C -0.336 -0.843 -0.558
O -0.878 -0.607 -1.825
O 0.139 0.090 -2.581
H 1.395 -0.216 1.573
H -0.243 -0.468 2.173
H -1.064 -1.475 -0.044
H 0.610 -1.388 -0.626
H -0.052 0.999 -2.306

12
O=C(CCl)COO conformer 4, 1.61 kcal/mol
O -2.091 -0.281 0.439
C -0.971 0.065 0.170
C -0.210 1.152 0.899
Cl -1.189 1.944 2.130
C -0.246 -0.571 -1.008
O 1.148 -0.354 -1.017
O 1.669 -1.085 0.126
H 0.669 0.717 1.368
H 0.131 1.897 0.183
H -0.600 -0.089 -1.921
H -0.492 -1.631 -1.044
H 2.184 -1.763 -0.326

### O=C(CCl)C[N+](=O)[O-]

| conformer | shape | ΔE (kcal/mol) |
| --- | --- | --- |
| 1 | O1-C2-C3-Cl4 142°; O1-C2-C5-N6 136°; C2-C5-N6-O7 -30° | 0.00 |
| 2 | O1-C2-C3-Cl4 -122°; O1-C2-C5-N6 -100°; C2-C5-N6-O7 -14° | 0.81 |
| 3 | O1-C2-C3-Cl4 -1°; O1-C2-C5-N6 -179°; C2-C5-N6-O7 -90° | 1.51 |

12
O=C(CCl)C[N+](=O)[O-] conformer 1, 0.00 kcal/mol
O 0.944 0.354 -1.938
C 0.547 0.045 -0.843
C 0.626 -1.394 -0.377
Cl 1.036 -1.507 1.349
C 0.009 1.115 0.093
N -1.248 0.696 0.778
O -1.975 -0.074 0.166
O -1.480 1.180 1.869
H 1.391 -1.901 -0.955
H -0.339 -1.873 -0.519
H -0.237 1.996 -0.493
H 0.725 1.363 0.870

12
O=C(CCl)C[N+](=O)[O-] conformer 2, 0.81 kcal/mol
O -0.028 0.076 -2.043
C 0.092 0.268 -0.859
C -0.253 1.602 -0.237
Cl 1.179 2.260 0.597
C 0.615 -0.842 0.043
N -0.523 -1.524 0.736
O -1.612 -0.967 0.718
O -0.273 -2.579 1.282
H -0.542 2.293 -1.020
H -1.043 1.488 0.498
H 1.119 -1.600 -0.547
H 1.268 -0.475 0.831

12
O=C(CCl)C[N+](=O)[O-] conformer 3, 1.51 kcal/mol
O 1.030 -0.466 1.882
C 0.515 -0.293 0.813
C 0.733 -1.166 -0.403
Cl 1.857 -2.478 -0.087
C -0.432 0.901 0.661
N -1.019 1.001 -0.701
O -0.405 1.660 -1.527
O -2.050 0.381 -0.909
H 1.119 -0.556 -1.218
H -0.223 -1.583 -0.719
H 0.126 1.813 0.845
H -1.251 0.786 1.362

### O=C(CCl)Cc1ccc(C(F)(F)F)cc1

| conformer | shape | ΔE (kcal/mol) |
| --- | --- | --- |
| 1 | O1-C2-C3-Cl4 -134°; O1-C2-C5-C6 -114°; C2-C5-C6-C7 74°; C8-C9-C10-F11 153° | 0.00 |
| 2 | O1-C2-C3-Cl4 -136°; O1-C2-C5-C6 -114°; C2-C5-C6-C7 -108°; C8-C9-C10-F11 162° | 0.01 |
| 3 | O1-C2-C3-Cl4 -134°; O1-C2-C5-C6 -112°; C2-C5-C6-C7 -103°; C8-C9-C10-F11 -69° | 0.03 |

### O=C(CF)CC1CC1

| conformer | shape | ΔE (kcal/mol) |
| --- | --- | --- |
| 1 | O1-C2-C3-F4 180°; O1-C2-C5-C6 4°; C2-C5-C6-C7 88° | 0.00 |
| 2 | O1-C2-C3-F4 -170°; O1-C2-C5-C6 -110°; C2-C5-C6-C7 74° | 0.13 |
| 3 | O1-C2-C3-F4 163°; O1-C2-C5-C6 94°; C2-C5-C6-C7 84° | 0.20 |
| 4 | O1-C2-C3-F4 180°; O1-C2-C5-C6 1°; C2-C5-C6-C7 -38° | 1.88 |

17
O=C(CF)CC1CC1 conformer 1, 0.00 kcal/mol
O -1.022 1.713 0.829
C -0.405 0.751 1.225
C 0.059 0.744 2.670
F 0.747 -0.412 2.987
C -0.083 -0.451 0.376
C -0.514 -0.292 -1.051
C 0.426 0.346 -2.029
C 0.145 -1.131 -2.106
H 0.715 1.598 2.835
H -0.809 0.826 3.322
H 0.992 -0.639 0.444
H -0.551 -1.319 0.851
H -1.563 -0.071 -1.190
H 0.008 0.983 -2.791
H 1.394 0.653 -1.660
H 0.925 -1.809 -1.791
H -0.462 -1.489 -2.923

17
O=C(CF)CC1CC1 conformer 2, 0.13 kcal/mol
O 0.277 2.209 -1.131
C 0.463 1.013 -1.144
C 1.866 0.511 -1.432
F 1.895 -0.856 -1.639
C -0.607 0.004 -0.824
C -0.317 -0.661 0.504
C -0.544 0.129 1.763
C -1.463 -1.008 1.408
H 2.505 0.747 -0.581
H 2.247 1.010 -2.320
H -0.658 -0.747 -1.614
H -1.552 0.543 -0.780
H 0.520 -1.344 0.504
H 0.142 -0.011 2.584
H -0.923 1.134 1.650
H -2.457 -0.759 1.066
H -1.394 -1.915 1.987

17
O=C(CF)CC1CC1 conformer 3, 0.20 kcal/mol
O -2.444 -0.415 -1.178
C -1.237 -0.349 -1.126
C -0.437 -1.566 -1.556
F 0.887 -1.258 -1.812
C -0.503 0.843 -0.568
C -0.194 0.597 0.892
C 1.026 -0.194 1.278
C 0.978 1.289 1.524
H -0.469 -2.307 -0.757
H -0.883 -1.980 -2.457
H 0.426 1.004 -1.114
H -1.148 1.712 -0.683
H -1.068 0.467 1.517
H 0.955 -0.849 2.133
H 1.660 -0.548 0.480
H 1.579 1.920 0.887
H 0.873 1.633 2.541

17
O=C(CF)CC1CC1 conformer 4, 1.88 kcal/mol
O 0.488 -0.880 -1.402
C 0.529 0.280 -1.060
C 1.157 1.269 -2.029
F 1.150 2.562 -1.544
C 0.017 0.835 0.239
C -0.591 -0.116 1.236
C -1.450 -1.291 0.862
C -0.092 -1.513 1.476
H 0.601 1.244 -2.965
H 2.187 0.969 -2.213
H -0.697 1.621 -0.027
H 0.855 1.377 0.690
H -0.911 0.401 2.131
H -2.321 -1.479 1.470
H -1.549 -1.533 -0.183
H 0.673 -1.897 0.822
H -0.044 -1.851 2.500